Bond lengths and angles, calculated (gas phase, atoms numbered as in the SMILES, hydrogens last)

C1CCCC(C[C@H]2CCCCO2)CC1

bond: length (Å)
C1-C2: 1.531
C2-C3: 1.530
C3-C4: 1.530
C4-C5: 1.532
C5-C6: 1.532
C6-C7: 1.516
C7-C8: 1.523
C8-C9: 1.525
C9-C10: 1.523
C10-C11: 1.518
C11-O12: 1.416
C5-C13: 1.536
C13-C14: 1.531
C14-C1: 1.531
O12-C7: 1.424

angle: value (degrees)
C2-C1-C14: 115.7
C1-C2-C3: 115.4
C2-C3-C4: 113.0
C3-C4-C5: 116.8
C4-C5-C6: 109.8
C4-C5-C13: 113.6
C6-C5-C13: 113.4
C5-C6-C7: 115.8
C6-C7-C8: 113.4
C6-C7-O12: 105.9
C8-C7-O12: 110.5
C7-C8-C9: 110.9
C8-C9-C10: 109.8
C9-C10-C11: 109.6

C1CCCC(CC[C@H]2CC[C@H]3CC[C@H]3C2)CCC1

bond: length (Å)
C1-C2: 1.530
C2-C3: 1.526
C3-C4: 1.536
C4-C5: 1.531
C5-C6: 1.530
C6-C7: 1.524
C7-C8: 1.524
C8-C9: 1.543
C9-C10: 1.535
C10-C11: 1.517
C11-C12: 1.545
C12-C13: 1.547
C13-C14: 1.547
C14-C15: 1.523
C5-C16: 1.534
C16-C17: 1.534
C17-C18: 1.540
C18-C1: 1.534
C15-C8: 1.529
C14-C11: 1.555

angle: value (degrees)
C2-C1-C18: 116.3
C1-C2-C3: 114.9
C2-C3-C4: 113.4
C3-C4-C5: 113.9
C4-C5-C6: 110.3
C4-C5-C16: 113.4
C6-C5-C16: 110.8
C5-C6-C7: 114.7
C6-C7-C8: 113.3
C7-C8-C9: 111.6
C7-C8-C15: 112.2
C9-C8-C15: 110.0
C8-C9-C10: 113.0
C9-C10-C11: 111.1

C1CCCC(CC[C@H]2CC[C@H]3CC[C@@H]3C2)CCC1

bond: length (Å)
C1-C2: 1.524
C2-C3: 1.531
C3-C4: 1.537
C4-C5: 1.534
C5-C6: 1.533
C6-C7: 1.526
C7-C8: 1.533
C8-C9: 1.545
C9-C10: 1.541
C10-C11: 1.509
C11-C12: 1.543
C12-C13: 1.559
C13-C14: 1.544
C14-C15: 1.510
C5-C16: 1.534
C16-C17: 1.536
C17-C18: 1.532
C18-C1: 1.524
C15-C8: 1.548
C14-C11: 1.525

angle: value (degrees)
C2-C1-C18: 116.5
C1-C2-C3: 116.5
C2-C3-C4: 115.0
C3-C4-C5: 116.5
C4-C5-C6: 110.3
C4-C5-C16: 116.3
C6-C5-C16: 108.1
C5-C6-C7: 115.2
C6-C7-C8: 113.7
C7-C8-C9: 112.3
C7-C8-C15: 111.0
C9-C8-C15: 112.3
C8-C9-C10: 115.1
C9-C10-C11: 105.0

C1CCCC(CC[C@H]2CCCNCNC2)CC1

bond: length (Å)
C1-C2: 1.528
C2-C3: 1.526
C3-C4: 1.528
C4-C5: 1.533
C5-C6: 1.531
C6-C7: 1.526
C7-C8: 1.533
C8-C9: 1.533
C9-C10: 1.535
C10-C11: 1.532
C11-N12: 1.457
N12-C13: 1.442
C13-N14: 1.450
N14-C15: 1.465
C5-C16: 1.531
C16-C17: 1.530
C17-C1: 1.531
C15-C8: 1.530

angle: value (degrees)
C2-C1-C17: 112.9
C1-C2-C3: 116.0
C2-C3-C4: 115.8
C3-C4-C5: 113.4
C4-C5-C6: 112.0
C4-C5-C16: 113.1
C6-C5-C16: 109.2
C5-C6-C7: 113.4
C6-C7-C8: 115.6
C7-C8-C9: 111.3
C7-C8-C15: 110.6
C9-C8-C15: 114.8
C8-C9-C10: 114.9
C9-C10-C11: 113.8

C1CCC[C@H](CCC[C@H]2CC[C@@H]3CCCC[C@@H]3C2)NCC1

bond: length (Å)
C1-C2: 1.531
C2-C3: 1.540
C3-C4: 1.528
C4-C5: 1.526
C5-C6: 1.530
C6-C7: 1.525
C7-C8: 1.528
C8-C9: 1.527
C9-C10: 1.526
C10-C11: 1.524
C11-C12: 1.529
C12-C13: 1.529
C13-C14: 1.526
C14-C15: 1.525
C15-C16: 1.525
C16-C17: 1.530
C17-C18: 1.529
C5-N19: 1.457
N19-C20: 1.458
C20-C21: 1.524
C21-C1: 1.524
C18-C9: 1.528
C17-C12: 1.536

angle: value (degrees)
C2-C1-C21: 117.4
C1-C2-C3: 116.6
C2-C3-C4: 117.1
C3-C4-C5: 116.5
C4-C5-C6: 109.6
C4-C5-N19: 114.8
C6-C5-N19: 109.8
C5-C6-C7: 114.4
C6-C7-C8: 114.4
C7-C8-C9: 115.7
C8-C9-C10: 110.5
C8-C9-C18: 112.0
C10-C9-C18: 109.7
C9-C10-C11: 111.9

C1CCC[C@H](CCC[C@@H]2CC[C@H]3CCCC[C@H]3C2)NCC1

bond: length (Å)
C1-C2: 1.536
C2-C3: 1.532
C3-C4: 1.526
C4-C5: 1.523
C5-C6: 1.534
C6-C7: 1.522
C7-C8: 1.523
C8-C9: 1.526
C9-C10: 1.527
C10-C11: 1.525
C11-C12: 1.528
C12-C13: 1.529
C13-C14: 1.526
C14-C15: 1.525
C15-C16: 1.525
C16-C17: 1.530
C17-C18: 1.528
C5-N19: 1.464
N19-C20: 1.465
C20-C21: 1.525
C21-C1: 1.529
C18-C9: 1.529
C17-C12: 1.536

angle: value (degrees)
C2-C1-C21: 114.8
C1-C2-C3: 114.8
C2-C3-C4: 117.3
C3-C4-C5: 116.5
C4-C5-C6: 110.1
C4-C5-N19: 111.3
C6-C5-N19: 114.1
C5-C6-C7: 114.0
C6-C7-C8: 112.3
C7-C8-C9: 115.0
C8-C9-C10: 112.4
C8-C9-C18: 109.9
C10-C9-C18: 109.6
C9-C10-C11: 111.9